# Calculated enthalpies of isomers of C10H11N5O (gas phase, 298.15 K, ±0.3 kcal/mol)

{"isomer": "OCCc1[nH]nnc1/C=N\\c1ccccn1", "enthalpy_above_the_lowest_of_these_kcal_per_mol": 6.4}
{"isomer": "OCCc1[nH]nnc1/C=N/c1ccccn1", "enthalpy_above_the_lowest_of_these_kcal_per_mol": 0.0}